# Tautomeric equilibria (calculated, isolated molecules, 298.15 K, from a machine-learned potential, ±0.03 eV)

tautomer A                       tautomer B                       ΔH (A to B) (eV)  ΔG (A to B) (eV)
O=C1OCC(c2ccc(C(F)(F)F)cc2)C1CO  OCC1=C(O)OCC1c1ccc(C(F)(F)F)cc1  0.994             0.966